Electron affinities of radicals (calculated, gas phase, 298.15 K, ±0.02 eV)

radical,anion,electron affinity (eV)
O=C[CH]CCC1CO1,O=C[CH-]CCC1CO1,1.978
O=C[CH]CCCF,O=C[CH-]CCCF,2.035
[O]CCCCCC=O,O=CCCCCC[O-],2.140
O=C[CH]CCC(F)F,O=C[CH-]CCC(F)F,2.140
[O]CCCC=O,O=CCCC[O-],2.186
O=C[CH]CCBr,O=C[CH-]CCBr,2.221
O=C[CH]CCO,O=C[CH-]CCO,2.281
O=C[CH]CCCCO,O=C[CH-]CCCCO,2.311